## Conformers of C=C[C@@H](O/C=C/CCO)S(C)(=O)=O (calculated, gas phase, atoms numbered as in the SMILES, hydrogens last, ±0.1 kcal/mol)

conformer: shape | ΔE (kcal/mol)
1: C1-C2-C3-O4 112°; C2-C3-O4-C5 48°; C3-O4-C5-C6 139°; C5-C6-C7-C8 93°; C6-C7-C8-O9 -67°; hydrogen bond O9-H···O13 2.07 Å | 0.00
2: C1-C2-C3-O4 132°; C2-C3-O4-C5 -160°; C3-O4-C5-C6 -147°; C5-C6-C7-C8 -94°; C6-C7-C8-O9 66°; hydrogen bond O9-H···O12 2.08 Å | 0.05
3: C1-C2-C3-O4 161°; C2-C3-O4-C5 -167°; C3-O4-C5-C6 -156°; C5-C6-C7-C8 -21°; C6-C7-C8-O9 -64°; hydrogen bond O9-H···O13 2.16 Å | 0.43
4: C1-C2-C3-O4 1°; C2-C3-O4-C5 -154°; C3-O4-C5-C6 165°; C5-C6-C7-C8 115°; C6-C7-C8-O9 175° | 0.44
5: C1-C2-C3-O4 -2°; C2-C3-O4-C5 -89°; C3-O4-C5-C6 11°; C5-C6-C7-C8 -123°; C6-C7-C8-O9 -62° | 0.65